**Reaction enthalpies from bond strengths, calculated (gas phase, 298.15 K, bond dissociation enthalpies in kJ/mol, ±2 kJ/mol)**

CC(C)CC#CC[N+](=O)[O-] + methane, C → ethane, CC + CCCC#CC[N+](=O)[O-]; broken C-C in CC(C)CC#CC[N+](=O)[O-] 377.1, C-H in methane, C 438.0; formed C-C in ethane, CC 376.5, C-H in CCCC#CC[N+](=O)[O-] 419.2; ΔH 815.1 - 795.7 = 19.4 kJ/mol